Reaction enthalpies from bond strengths (calculated, isolated molecules, 298.15 K, bond dissociation enthalpies in kJ/mol, machine-learned potential, ±2 kJ/mol)

CC(=O)OC1CCCCC1C#N + chloromethane (CCl) -> methane (C) + CC(=O)OC1CCC(Cl)CC1C#N: ΔH -26.7 kJ/mol
  broken: H-C in CC(=O)OC1CCCCC1C#N 418.6, C-Cl in chloromethane (CCl) 349.7
  formed: H-C in methane (C) 438.0, C-Cl in CC(=O)OC1CCC(Cl)CC1C#N 357.0